Conformers, calculated (gas phase, atoms numbered as in the SMILES, hydrogens last, ±0.1 kcal/mol):

**CS[N@@]1C[C@@H]1c1ccc(C(F)(F)F)cc1**

conformer,shape,ΔE (kcal/mol)
1,C1-S2-N3-C4 -165°; C4-C5-C6-C7 -47°; C8-C9-C10-F11 76°,0.00
2,C1-S2-N3-C4 -164°; C4-C5-C6-C7 135°; C8-C9-C10-F11 -152°,0.01
3,C1-S2-N3-C4 -165°; C4-C5-C6-C7 131°; C8-C9-C10-F11 165°,0.03
4,C1-S2-N3-C4 99°; C4-C5-C6-C7 -53°; C8-C9-C10-F11 172°,0.40
5,C1-S2-N3-C4 99°; C4-C5-C6-C7 125°; C8-C9-C10-F11 -68°,0.42

**CS[N@@]1C[C@H]1c1ccc(C(F)(F)F)cc1**

conformer,shape,ΔE (kcal/mol)
1,C1-S2-N3-C4 -158°; C4-C5-C6-C7 -177°; C8-C9-C10-F11 -179°,0.00
2,C1-S2-N3-C4 -161°; C4-C5-C6-C7 178°; C8-C9-C10-F11 61°,0.03
3,C1-S2-N3-C4 113°; C4-C5-C6-C7 -31°; C8-C9-C10-F11 26°,0.63
4,C1-S2-N3-C4 -23°; C4-C5-C6-C7 137°; C8-C9-C10-F11 -38°,1.93

**C[S@@](=O)/C=C\C=O**

conformer,shape,ΔE (kcal/mol)
1,C1-S2-C4-C5 89°; C4-C5-C6-O7 -14°,0.00
2,C1-S2-C4-C5 -122°; C4-C5-C6-O7 176°,0.01
3,C1-S2-C4-C5 113°; C4-C5-C6-O7 -175°,0.73

**C#C[C@@H]1CCCC[C@H]1OC(C)=O**

conformer,shape,ΔE (kcal/mol)
1,C7-C8-O9-C10 -86°; C8-O9-C10-C11 -179°; C2 on C3 equatorial; O9 on C8 equatorial,0.00
2,C7-C8-O9-C10 68°; C8-O9-C10-C11 178°; C2 on C3 equatorial; O9 on C8 equatorial,2.12
3,C7-C8-O9-C10 -80°; C8-O9-C10-C11 179°,6.01
4,C7-C8-O9-C10 -161°; C8-O9-C10-C11 179°,6.14
5,C7-C8-O9-C10 -78°; C8-O9-C10-C11 180°,6.24